Deprotonation enthalpies of CP(C)SC1(Cl)CC1NCC(=O)c1ccc(C(=O)O)nn1 (calculated, isolated molecules, 298.15 K, from a machine-learned potential, ±0.03 eV)

| ion formed | atom | deprotonation enthalpy (eV) |
| --- | --- | --- |
| CP(C)SC1(Cl)CC1NCC(=O)c1ccc(C(=O)[O-])nn1 | O | 14.115 |
| CP(C)SC1(Cl)CC1N[CH-]C(=O)c1ccc(C(=O)O)nn1 | C | 14.528 |
| CP(C)SC1(Cl)CC1[N-]CC(=O)c1ccc(C(=O)O)nn1 | N | 15.172 |